# Acidities, calculated (gas phase, 298.15 K, ±0.02 eV)

## CS(=O)C=CO

ion formed: atom, deprotonation enthalpy (eV)
CS(=O)C=C[O-]: O, 14.840
[CH2-]S(=O)C=CO: C, 15.840

## CSN1CCOC(OC(C)=O)C1

[CH2-]C(=O)OC1CN(SC)CCO1: C, 15.849